Tautomers (calculated, isolated molecules, 298.15 K, from a machine-learned potential, ±0.3 kcal/mol)

tautomer A: tautomer B; ΔH (A to B) (kcal/mol); ΔG (A to B) (kcal/mol)
- Cc1ccc(-c2cc[nH]n2)cc1: Cc1ccc(-c2ccn[nH]2)cc1; 0.5; 0.4
- ClCc1ccn[nH]1: ClCc1cc[nH]n1; -1.1; -1.1
- ClCc1cc[nH]n1: ClCc1ccn[nH]1; 1.1; 1.1